Bond lengths and angles (computed, gas phase, atoms numbered as in the SMILES, hydrogens last)

C=C[C@H](O/C=C\C1CCC1)C(=O)O:

{"bond": "C1=C2", "length_angstrom": 1.329}
{"bond": "C2-C3", "length_angstrom": 1.500}
{"bond": "C3-O4", "length_angstrom": 1.415}
{"bond": "O4-C5", "length_angstrom": 1.377}
{"bond": "C5=C6", "length_angstrom": 1.331}
{"bond": "C6-C7", "length_angstrom": 1.485}
{"bond": "C7-C8", "length_angstrom": 1.551}
{"bond": "C8-C9", "length_angstrom": 1.543}
{"bond": "C9-C10", "length_angstrom": 1.543}
{"bond": "C3-C11", "length_angstrom": 1.534}
{"bond": "C11=O12", "length_angstrom": 1.197}
{"bond": "C11-O13", "length_angstrom": 1.338}
{"bond": "C10-C7", "length_angstrom": 1.551}
{"bond": "C1-H14", "length_angstrom": 1.080}
{"bond": "C1-H15", "length_angstrom": 1.079}
{"bond": "C2-H16", "length_angstrom": 1.082}
{"bond": "C3-H17", "length_angstrom": 1.093}
{"bond": "C5-H18", "length_angstrom": 1.083}
{"bond": "C6-H19", "length_angstrom": 1.083}
{"bond": "C7-H20", "length_angstrom": 1.090}
{"bond": "C8-H21", "length_angstrom": 1.090}
{"bond": "C8-H22", "length_angstrom": 1.088}
{"bond": "C9-H23", "length_angstrom": 1.089}
{"bond": "C9-H24", "length_angstrom": 1.087}
{"bond": "C10-H25", "length_angstrom": 1.090}
{"bond": "C10-H26", "length_angstrom": 1.088}
{"bond": "O13-H27", "length_angstrom": 0.968}

{"angle": "C1-C2-C3", "value_degrees": 124.1}
{"angle": "C2-C3-O4", "value_degrees": 110.2}
{"angle": "C2-C3-C11", "value_degrees": 108.5}
{"angle": "O4-C3-C11", "value_degrees": 111.3}
{"angle": "C3-O4-C5", "value_degrees": 114.7}
{"angle": "O4-C5-C6", "value_degrees": 121.7}
{"angle": "C5-C6-C7", "value_degrees": 125.8}
{"angle": "C6-C7-C8", "value_degrees": 118.6}
{"angle": "C6-C7-C10", "value_degrees": 118.6}
{"angle": "C8-C7-C10", "value_degrees": 87.5}
{"angle": "C7-C8-C9", "value_degrees": 88.4}
{"angle": "C8-C9-C10", "value_degrees": 88.1}
{"angle": "C9-C10-C7", "value_degrees": 88.4}
{"angle": "C3-C11-O12", "value_degrees": 122.0}

NC(=O)[C@H]1[C@H](C(=O)OC(F)(F)F)[C@](F)(/C=N/O)[C@]1(S)Cl:

{"bond": "N1-C2", "length_angstrom": 1.355}
{"bond": "C2=O3", "length_angstrom": 1.213}
{"bond": "C2-C4", "length_angstrom": 1.514}
{"bond": "C4-C5", "length_angstrom": 1.527}
{"bond": "C5-C6", "length_angstrom": 1.496}
{"bond": "C6=O7", "length_angstrom": 1.189}
{"bond": "C6-O8", "length_angstrom": 1.383}
{"bond": "O8-C9", "length_angstrom": 1.369}
{"bond": "C9-F10", "length_angstrom": 1.320}
{"bond": "C9-F11", "length_angstrom": 1.321}
{"bond": "C9-F12", "length_angstrom": 1.325}
{"bond": "C5-C13", "length_angstrom": 1.542}
{"bond": "C13-F14", "length_angstrom": 1.369}
{"bond": "C13-C15", "length_angstrom": 1.492}
{"bond": "C15=N16", "length_angstrom": 1.270}
{"bond": "N16-O17", "length_angstrom": 1.384}
{"bond": "C13-C18", "length_angstrom": 1.567}
{"bond": "C18-S19", "length_angstrom": 1.794}
{"bond": "C18-Cl20", "length_angstrom": 1.784}
{"bond": "C18-C4", "length_angstrom": 1.554}
{"bond": "N1-H21", "length_angstrom": 1.003}
{"bond": "N1-H22", "length_angstrom": 1.004}
{"bond": "C4-H23", "length_angstrom": 1.089}
{"bond": "C5-H24", "length_angstrom": 1.091}
{"bond": "C15-H25", "length_angstrom": 1.085}
{"bond": "O17-H26", "length_angstrom": 0.961}
{"bond": "S19-H27", "length_angstrom": 1.338}

{"angle": "N1-C2-O3", "value_degrees": 123.9}
{"angle": "N1-C2-C4", "value_degrees": 114.3}
{"angle": "O3-C2-C4", "value_degrees": 121.8}
{"angle": "C2-C4-C5", "value_degrees": 117.0}
{"angle": "C2-C4-C18", "value_degrees": 118.1}
{"angle": "C5-C4-C18", "value_degrees": 88.2}
{"angle": "C4-C5-C6", "value_degrees": 116.9}
{"angle": "C4-C5-C13", "value_degrees": 89.2}
{"angle": "C6-C5-C13", "value_degrees": 122.1}
{"angle": "C5-C6-O7", "value_degrees": 126.4}
{"angle": "C5-C6-O8", "value_degrees": 109.0}
{"angle": "O7-C6-O8", "value_degrees": 124.5}
{"angle": "C6-O8-C9", "value_degrees": 118.0}
{"angle": "O8-C9-F10", "value_degrees": 106.7}

NC(=O)[C@H]1[C@H](C(=O)OC(F)(F)F)[C@](F)(/C=N/O)[C@@]1(S)Cl:

{"bond": "N1-C2", "length_angstrom": 1.357}
{"bond": "C2=O3", "length_angstrom": 1.212}
{"bond": "C2-C4", "length_angstrom": 1.513}
{"bond": "C4-C5", "length_angstrom": 1.526}
{"bond": "C5-C6", "length_angstrom": 1.496}
{"bond": "C6=O7", "length_angstrom": 1.188}
{"bond": "C6-O8", "length_angstrom": 1.384}
{"bond": "O8-C9", "length_angstrom": 1.369}
{"bond": "C9-F10", "length_angstrom": 1.320}
{"bond": "C9-F11", "length_angstrom": 1.325}
{"bond": "C9-F12", "length_angstrom": 1.320}
{"bond": "C5-C13", "length_angstrom": 1.543}
{"bond": "C13-F14", "length_angstrom": 1.363}
{"bond": "C13-C15", "length_angstrom": 1.493}
{"bond": "C15=N16", "length_angstrom": 1.270}
{"bond": "N16-O17", "length_angstrom": 1.385}
{"bond": "C13-C18", "length_angstrom": 1.574}
{"bond": "C18-S19", "length_angstrom": 1.801}
{"bond": "C18-Cl20", "length_angstrom": 1.770}
{"bond": "C18-C4", "length_angstrom": 1.552}
{"bond": "N1-H21", "length_angstrom": 1.005}
{"bond": "N1-H22", "length_angstrom": 1.005}
{"bond": "C4-H23", "length_angstrom": 1.091}
{"bond": "C5-H24", "length_angstrom": 1.092}
{"bond": "C15-H25", "length_angstrom": 1.086}
{"bond": "O17-H26", "length_angstrom": 0.961}
{"bond": "S19-H27", "length_angstrom": 1.341}

{"angle": "N1-C2-O3", "value_degrees": 124.2}
{"angle": "N1-C2-C4", "value_degrees": 114.0}
{"angle": "O3-C2-C4", "value_degrees": 121.8}
{"angle": "C2-C4-C5", "value_degrees": 117.0}
{"angle": "C2-C4-C18", "value_degrees": 117.7}
{"angle": "C5-C4-C18", "value_degrees": 88.8}
{"angle": "C4-C5-C6", "value_degrees": 117.0}
{"angle": "C4-C5-C13", "value_degrees": 89.7}
{"angle": "C6-C5-C13", "value_degrees": 121.3}
{"angle": "C5-C6-O7", "value_degrees": 126.6}
{"angle": "C5-C6-O8", "value_degrees": 109.0}
{"angle": "O7-C6-O8", "value_degrees": 124.4}
{"angle": "C6-O8-C9", "value_degrees": 118.0}
{"angle": "O8-C9-F10", "value_degrees": 112.3}

NC(=O)[C@H]1[C@H](C(=O)OC(F)(F)F)[C@@](F)(/C=N/O)[C@]1(S)Cl:

{"bond": "N1-C2", "length_angstrom": 1.353}
{"bond": "C2=O3", "length_angstrom": 1.218}
{"bond": "C2-C4", "length_angstrom": 1.511}
{"bond": "C4-C5", "length_angstrom": 1.545}
{"bond": "C5-C6", "length_angstrom": 1.494}
{"bond": "C6=O7", "length_angstrom": 1.197}
{"bond": "C6-O8", "length_angstrom": 1.367}
{"bond": "O8-C9", "length_angstrom": 1.377}
{"bond": "C9-F10", "length_angstrom": 1.319}
{"bond": "C9-F11", "length_angstrom": 1.317}
{"bond": "C9-F12", "length_angstrom": 1.321}
{"bond": "C5-C13", "length_angstrom": 1.538}
{"bond": "C13-F14", "length_angstrom": 1.381}
{"bond": "C13-C15", "length_angstrom": 1.484}
{"bond": "C15=N16", "length_angstrom": 1.272}
{"bond": "N16-O17", "length_angstrom": 1.386}
{"bond": "C13-C18", "length_angstrom": 1.570}
{"bond": "C18-S19", "length_angstrom": 1.800}
{"bond": "C18-Cl20", "length_angstrom": 1.768}
{"bond": "C18-C4", "length_angstrom": 1.546}
{"bond": "N1-H21", "length_angstrom": 1.007}
{"bond": "N1-H22", "length_angstrom": 1.004}
{"bond": "C4-H23", "length_angstrom": 1.092}
{"bond": "C5-H24", "length_angstrom": 1.090}
{"bond": "C15-H25", "length_angstrom": 1.086}
{"bond": "O17-H26", "length_angstrom": 0.960}
{"bond": "S19-H27", "length_angstrom": 1.342}

{"angle": "N1-C2-O3", "value_degrees": 123.7}
{"angle": "N1-C2-C4", "value_degrees": 113.7}
{"angle": "O3-C2-C4", "value_degrees": 122.6}
{"angle": "C2-C4-C5", "value_degrees": 121.1}
{"angle": "C2-C4-C18", "value_degrees": 121.1}
{"angle": "C5-C4-C18", "value_degrees": 87.9}
{"angle": "C4-C5-C6", "value_degrees": 116.8}
{"angle": "C4-C5-C13", "value_degrees": 88.5}
{"angle": "C6-C5-C13", "value_degrees": 118.7}
{"angle": "C5-C6-O7", "value_degrees": 125.1}
{"angle": "C5-C6-O8", "value_degrees": 110.6}
{"angle": "O7-C6-O8", "value_degrees": 124.3}
{"angle": "C6-O8-C9", "value_degrees": 118.2}
{"angle": "O8-C9-F10", "value_degrees": 111.8}

NC(=O)[C@H]1[C@H](C(=O)OC(F)(F)F)[C@@](F)(/C=N\O)[C@]1(S)Cl:

{"bond": "N1-C2", "length_angstrom": 1.351}
{"bond": "C2=O3", "length_angstrom": 1.218}
{"bond": "C2-C4", "length_angstrom": 1.511}
{"bond": "C4-C5", "length_angstrom": 1.545}
{"bond": "C5-C6", "length_angstrom": 1.493}
{"bond": "C6=O7", "length_angstrom": 1.197}
{"bond": "C6-O8", "length_angstrom": 1.366}
{"bond": "O8-C9", "length_angstrom": 1.377}
{"bond": "C9-F10", "length_angstrom": 1.322}
{"bond": "C9-F11", "length_angstrom": 1.319}
{"bond": "C9-F12", "length_angstrom": 1.317}
{"bond": "C5-C13", "length_angstrom": 1.539}
{"bond": "C13-F14", "length_angstrom": 1.384}
{"bond": "C13-C15", "length_angstrom": 1.493}
{"bond": "C15=N16", "length_angstrom": 1.275}
{"bond": "N16-O17", "length_angstrom": 1.391}
{"bond": "C13-C18", "length_angstrom": 1.568}
{"bond": "C18-S19", "length_angstrom": 1.800}
{"bond": "C18-Cl20", "length_angstrom": 1.768}
{"bond": "C18-C4", "length_angstrom": 1.546}
{"bond": "N1-H21", "length_angstrom": 1.007}
{"bond": "N1-H22", "length_angstrom": 1.004}
{"bond": "C4-H23", "length_angstrom": 1.091}
{"bond": "C5-H24", "length_angstrom": 1.087}
{"bond": "C15-H25", "length_angstrom": 1.083}
{"bond": "O17-H26", "length_angstrom": 0.960}
{"bond": "S19-H27", "length_angstrom": 1.342}

{"angle": "N1-C2-O3", "value_degrees": 123.7}
{"angle": "N1-C2-C4", "value_degrees": 113.6}
{"angle": "O3-C2-C4", "value_degrees": 122.7}
{"angle": "C2-C4-C5", "value_degrees": 120.5}
{"angle": "C2-C4-C18", "value_degrees": 121.1}
{"angle": "C5-C4-C18", "value_degrees": 87.7}
{"angle": "C4-C5-C6", "value_degrees": 117.3}
{"angle": "C4-C5-C13", "value_degrees": 88.4}
{"angle": "C6-C5-C13", "value_degrees": 118.7}
{"angle": "C5-C6-O7", "value_degrees": 125.0}
{"angle": "C5-C6-O8", "value_degrees": 110.7}
{"angle": "O7-C6-O8", "value_degrees": 124.3}
{"angle": "C6-O8-C9", "value_degrees": 118.3}
{"angle": "O8-C9-F10", "value_degrees": 111.6}

C[C@H](C=O)O/C=C\c1nn[nH]n1:

{"bond": "C1-C2", "length_angstrom": 1.513}
{"bond": "C2-C3", "length_angstrom": 1.516}
{"bond": "C3=O4", "length_angstrom": 1.204}
{"bond": "C2-O5", "length_angstrom": 1.424}
{"bond": "O5-C6", "length_angstrom": 1.348}
{"bond": "C6=C7", "length_angstrom": 1.337}
{"bond": "C7-C8", "length_angstrom": 1.447}
{"bond": "C8:N9", "length_angstrom": 1.362}
{"bond": "N9:N10", "length_angstrom": 1.305}
{"bond": "N10:N11", "length_angstrom": 1.318}
{"bond": "N11:N12", "length_angstrom": 1.323}
{"bond": "N12:C8", "length_angstrom": 1.333}
{"bond": "C1-H13", "length_angstrom": 1.088}
{"bond": "C1-H14", "length_angstrom": 1.088}
{"bond": "C1-H15", "length_angstrom": 1.088}
{"bond": "C2-H16", "length_angstrom": 1.097}
{"bond": "C3-H17", "length_angstrom": 1.102}
{"bond": "C6-H18", "length_angstrom": 1.084}
{"bond": "C7-H19", "length_angstrom": 1.078}
{"bond": "N11-H20", "length_angstrom": 1.005}

{"angle": "C1-C2-C3", "value_degrees": 112.1}
{"angle": "C1-C2-O5", "value_degrees": 112.2}
{"angle": "C3-C2-O5", "value_degrees": 105.5}
{"angle": "C2-C3-O4", "value_degrees": 122.8}
{"angle": "C2-O5-C6", "value_degrees": 115.3}
{"angle": "O5-C6-C7", "value_degrees": 123.1}
{"angle": "C6-C7-C8", "value_degrees": 126.4}
{"angle": "C7-C8-N9", "value_degrees": 121.2}
{"angle": "C7-C8-N12", "value_degrees": 126.9}
{"angle": "N9-C8-N12", "value_degrees": 111.9}
{"angle": "C8-N9-N10", "value_degrees": 106.6}
{"angle": "N9-N10-N11", "value_degrees": 105.5}
{"angle": "N10-N11-N12", "value_degrees": 115.3}
{"angle": "N11-N12-C8", "value_degrees": 100.8}